Heats of reaction, computed (gas phase, 298.15 K, machine-learned potential, ±3 kJ/mol)

reaction: heat of reaction (kJ/mol)
C=C(C)CC(=O)OC(C)=O + chlorine, ClCl -> C=C(CCl)CC(=O)OC(C)=O + hydrogen chloride, Cl: -117
C=C(C)CC(=O)OC(C)=O + water, O -> CC(=O)OC(=O)CC(C)CO: -34
C=C(C)CC(=O)OC(C)=O + bromine, BrBr -> CC(=O)OC(=O)CC(C)(Br)CBr: -121
C=C(C)CC(=O)OC(C)=O + hydrogen bromide, Br -> CC(=O)OC(=O)CC(C)(C)Br: -79
C=CCC(=O)OC(=O)CC(C)(C)C + hydrogen, [H][H] -> CCCC(=O)OC(=O)CC(C)(C)C: -131
C=CCC(=O)OC(=O)CC(C)(C)C + bromine, BrBr -> CC(C)(C)CC(=O)OC(=O)CC(Br)CBr: -119
C=CCC(=O)OC(=O)CC(C)(C)C + chlorine, ClCl -> C=CC(Cl)C(=O)OC(=O)CC(C)(C)C + hydrogen chloride, Cl: -104
C=CCC(=O)OC(=O)CC(C)(C)C + chlorine, ClCl -> C=CCC(=O)OC(=O)C(Cl)C(C)(C)C + hydrogen chloride, Cl: -107
C=CCC(=O)OC(=O)Cc1ccc(C#N)cc1 + chlorine, ClCl -> C=CC(Cl)C(=O)OC(=O)Cc1ccc(C#N)cc1 + hydrogen chloride, Cl: -104
C=CCC(=O)OC(=O)Cc1ccc(C#N)cc1 + hydrogen bromide, Br -> N#Cc1ccc(CC(=O)OC(=O)CCCBr)cc1: -75
C=CCC(=O)OC(=O)Cc1ccc(C#N)cc1 + water, O -> C=CCC(=O)OC(=O)Cc1ccc(C(N)=O)cc1: -77
C=CCC(=O)OC(=O)Cc1ccc(C#N)cc1 + 1,3-butadiene, C=CC=C -> N#Cc1ccc(CC(=O)OC(=O)CC2CC=CCC2)cc1: -172
C=CCC(=O)OC(C)=O + chlorine, ClCl -> C=CCC(=O)OC(=O)CCl + hydrogen chloride, Cl: -97
C=CCC(=O)OC(C)=O + chlorine, ClCl -> C=CC(Cl)C(=O)OC(C)=O + hydrogen chloride, Cl: -104
C=CCC(=O)OC(C)=O + bromine, BrBr -> CC(=O)OC(=O)CC(Br)CBr: -116
C=CCC(=O)OC(C)=O + hydrogen bromide, Br -> CC(=O)OC(=O)CC(C)Br: -82
C=CCCC(=O)OC(=O)CC(F)F + hydrogen bromide, Br -> CC(Br)CCC(=O)OC(=O)CC(F)F: -80
C=CCCC(=O)OC(=O)CC(F)F + bromine, BrBr -> O=C(CCC(Br)CBr)OC(=O)CC(F)F: -125
C=CCCC(=O)OC(=O)CC(F)F + chlorine, ClCl -> C=CCCC(=O)OC(=O)CC(F)(F)Cl + hydrogen chloride, Cl: -118
C=CCCC(=O)OC(=O)CC(F)F + 1,3-butadiene, C=CC=C -> O=C(CCC1CC=CCC1)OC(=O)CC(F)F: -165
C=CCCC(=O)OC(=O)CNC(C)=O + hydrogen, [H][H] -> CCCCC(=O)OC(=O)CNC(C)=O: -124
C=CCCC(=O)OC(=O)CNC(C)=O + water, O -> C=CCCC(=O)OC(=O)CN + acetic acid, CC(=O)O: 22
C=CCCC(=O)OC(=O)CNC(C)=O + methane, C -> 1-butene, C=CCC + CC(=O)NCC(=O)OC(C)=O: 12
C=CCCC(=O)OC(=O)CNC(C)=O + hydrogen chloride, Cl -> CC(=O)NCC(=O)OC(=O)CCCCCl: -62
C=CCCC(=O)OC(=O)Cc1ccc(C#N)cc1 + nitric acid, O[N+](=O)[O-] -> C=CCCC(=O)OC(=O)Cc1ccc(C#N)cc1[N+](=O)[O-] + water, O: -105
C=CCCC(=O)OC(=O)Cc1ccc(C#N)cc1 + hydrogen bromide, Br -> CC(Br)CCC(=O)OC(=O)Cc1ccc(C#N)cc1: -92
C=CCCC(=O)OC(=O)Cc1ccc(C#N)cc1 + hydrogen chloride, Cl -> N#Cc1ccc(CC(=O)OC(=O)CCCCCl)cc1: -64
C=CCCC(=O)OC(=O)Cc1ccc(C#N)cc1 + hydrogen bromide, Br -> N#Cc1ccc(CC(=O)OC(=O)CCCCBr)cc1: -66
C=CCCC(=O)OC(=O)Cc1ccc(Cl)cc1 + hydrogen chloride, Cl -> CC(Cl)CCC(=O)OC(=O)Cc1ccc(Cl)cc1: -77
C=CCCC(=O)OC(=O)Cc1ccc(Cl)cc1 + water, O -> CC(O)CCC(=O)OC(=O)Cc1ccc(Cl)cc1: -59
C=CCCC(=O)OC(=O)Cc1ccc(Cl)cc1 + 1,3-butadiene, C=CC=C -> O=C(CCC1CC=CCC1)OC(=O)Cc1ccc(Cl)cc1: -163
C=CCCC(=O)OC(=O)Cc1ccc(Cl)cc1 + chlorine, ClCl -> C=CC(Cl)CC(=O)OC(=O)Cc1ccc(Cl)cc1 + hydrogen chloride, Cl: -120
C=CCCC(=O)OC(=O)Cc1ccccc1 + methane, C -> ethylene, C=C + CCCC(=O)OC(=O)Cc1ccccc1: 20
C=CCCC(=O)OC(=O)Cc1ccccc1 + chlorine, ClCl -> C=CCCC(=O)OC(=O)Cc1cccc(Cl)c1 + hydrogen chloride, Cl: -120
C=CCCC(=O)OC(=O)Cc1ccccc1 + 1,3-butadiene, C=CC=C -> O=C(CCC1CC=CCC1)OC(=O)Cc1ccccc1: -171
C=CCCC(=O)OC(=O)Cc1ccccc1 + hydrogen bromide, Br -> CC(Br)CCC(=O)OC(=O)Cc1ccccc1: -85
CC#CCC(=O)OC(=O)CB(O)O + water, O -> CC#CCC(=O)O + O=C(O)CB(O)O: -36
CC#CCC(=O)OC(=O)CB(O)O + chlorine, ClCl -> O=C(CC#CCCl)OC(=O)CB(O)O + hydrogen chloride, Cl: -101
CC#CCC(=O)OC(=O)CB(O)O + hydrogen, [H][H] -> CC=CCC(=O)OC(=O)CB(O)O: -159
CC#CCC(=O)OC(=O)CB(O)O + methane, C -> propyne, C#CC + CCC(=O)OC(=O)CB(O)O: 25
CC#CCC(=O)OC(=O)CC(F)F + chlorine, ClCl -> O=C(CC#CCCl)OC(=O)CC(F)F + hydrogen chloride, Cl: -106
CC#CCC(=O)OC(=O)CC(F)F + methane, C -> CC#CC + CC(=O)OC(=O)CC(F)F: 2
CC#CCC(=O)OC(=O)CC(F)F + water, O -> CC#CCC(=O)O + O=C(O)CC(F)F: -40
CC#CCC(=O)OC(=O)CC(F)F + methane, C -> C#CCC(=O)OC(=O)CC(F)F + ethane, CC: 32
CC#CCC(=O)OC(=O)CSC + hydrogen, [H][H] -> CC=CCC(=O)OC(=O)CSC: -167
CC#CCC(=O)OC(=O)CSC + hydrogen peroxide, OO -> CC#CCC(=O)OC(=O)CS(C)=O + water, O: -214
CC#CCC(=O)OC(=O)CSC + chlorine, ClCl -> CSCC(=O)OC(=O)CC#CCCl + hydrogen chloride, Cl: -101
CC#CCC(=O)OC(=O)CSC + water, O -> CC#CCC(=O)O + CSCC(=O)O: -36